Computed electron affinities of radicals (gas phase, 298.15 K, machine-learned potential, ±0.5 kcal/mol)

| radical | anion | electron affinity (kcal/mol) |
| --- | --- | --- |
| [NH]C1CCC1C(F)(F)F | [NH-]C1CCC1C(F)(F)F | 31.1 |
| [NH]C1CCC1OC(F)(F)F | [NH-]C1CCC1OC(F)(F)F | 31.7 |
| NC1CCC1[S] | NC1CCC1[S-] | 52.0 |
| [NH]CC1CCC1 | [NH-]CC1CCC1 | 17.8 |
| NCC1CC[C]1C=O | NCC1CC[C-]1C=O | 43.2 |
| [NH]CC1CCC1CN | [NH-]CC1CCC1CN | 26.8 |
| [NH]c1ccc(C2CCC2)cc1 | [NH-]c1ccc(C2CCC2)cc1 | 37.0 |